Computed tautomers (isolated molecules, 298.15 K, from a machine-learned potential, ±2 kJ/mol)

| tautomer A | tautomer B | ΔH (A to B) (kJ/mol) | ΔG (A to B) (kJ/mol) |
| --- | --- | --- | --- |
| N#CCOC(O)C(=O)C#N | N#CCOC(=O)C(O)C#N | -64 | -64 |
| N#CCOC(O)=C(O)C#N | N#CCOC(=O)C(O)C#N | -76 | -77 |
| N#CCOC(O)C(=O)C(=O)O | N#CCOC(=O)C(O)C(=O)O | -71 | -69 |
| N#CCOC(O)=C(O)C(=O)O | N#CCOC(=O)C(O)C(=O)O | -54 | -54 |
| N#CCOC(=O)C(O)=C(O)O | N#CCOC(=O)C(O)C(=O)O | -39 | -40 |
| N#CCOC(=O)C(=O)C(O)O | N#CCOC(=O)C(O)C(=O)O | -81 | -78 |
| N#CCOC(O)C(=O)C(F)(F)F | N#CCOC(=O)C(O)C(F)(F)F | -80 | -79 |
| N#CCOC(O)=C(O)C(F)(F)F | N#CCOC(=O)C(O)C(F)(F)F | -102 | -102 |
| N#CCOC(O)C(O)C=N | N#CCOC(=O)C(O)CN | -77 | -78 |
| N#CCOC(O)C(O)=CN | N#CCOC(=O)C(O)CN | -79 | -78 |
| N#CCOC(O)C(=O)CN | N#CCOC(=O)C(O)CN | -54 | -51 |
| N#CCOC(O)=C(O)CN | N#CCOC(=O)C(O)CN | -95 | -96 |